Geometry (calculated, isolated molecules, Å, at the energy minimum)

**N[C@H]1CCC[C@H](C(=O)CC(=O)O)[C@@H]1NC(=O)c1ccoc1, C14H18N2O5**

39
N[C@H]1CCC[C@H](C(=O)CC(=O)O)[C@@H]1NC(=O)c1ccoc1 C14H18N2O5
O 0.6964 1.1107 4.5839
N -0.4358 -0.7410 -0.5733
H 0.9729 -0.5180 -3.4079
H 2.3443 3.6818 -1.5577
H -1.1013 1.8322 0.1642
C 0.5943 2.9438 -0.5512
C -2.1219 -4.5607 0.3514
O 0.4023 -0.8676 3.5704
H 1.3600 1.9421 -3.0265
H 0.6066 3.6923 0.2430
C -1.7265 -0.9474 -0.2067
C -0.3916 1.0393 2.4413
H 0.0798 -1.5285 -0.9386
H -0.0605 3.3325 -1.3362
C -2.0881 -2.3548 0.0539
H 2.9948 1.4824 -2.5676
H -0.6064 0.8514 -1.9184
C -0.0447 1.6515 -0.0244
C 0.2882 0.4719 3.6518
H 2.3892 -1.0361 -2.8033
C 0.5776 1.1868 1.2809
O 1.7605 0.9618 1.4081
H -0.2161 -3.6256 -0.0820
H -4.2806 -2.2289 0.4136
N 1.4427 -0.7854 -2.5501
H 2.6826 2.4759 -0.3236
C 1.9881 1.6455 -2.1784
H -0.7845 2.0275 2.6819
C 0.0335 0.5377 -1.0820
C 1.4546 0.3362 -1.6098
H -1.2263 0.4154 2.1194
H 0.8912 -1.1440 4.3555
H -1.9870 -5.6189 0.4723
C 1.9927 2.7454 -1.1230
H 2.0815 0.0391 -0.7668
C -1.2776 -3.5417 0.0721
C -3.3546 -2.7649 0.3257
O -3.3954 -4.1027 0.5078
O -2.5353 -0.0372 -0.0697

Rotational constants (GHz): 0.375, 0.236, 0.172

**C#CC/C=C\c1cccc(OC(C)=O)c1, C13H12O2**

27
C#CC/C=C\c1cccc(OC(C)=O)c1 C13H12O2
C 1.6216 0.2750 -0.7974
O -1.8449 -0.8836 -1.2148
C -2.3164 -1.1996 0.0259
H -4.2039 -1.6634 -0.8634
H 2.0197 -2.0603 -3.2362
H 3.3156 -0.4285 -1.9129
C 0.0858 1.8435 2.4202
H -0.4334 -2.3034 -2.8538
H -0.2862 0.8049 0.0638
H -4.1475 -0.1436 0.0202
C 0.1525 -1.5883 -2.2953
H 1.6855 0.7441 3.1862
C 2.2493 -0.5253 -1.7589
C 2.2487 1.5267 1.2883
H -4.1768 -1.6693 0.9246
H 2.9148 2.2581 1.7286
H 3.2524 1.6831 -0.5223
C -3.8138 -1.1802 0.0279
O -1.6133 -1.4411 0.9658
C 0.2414 0.1618 -0.6253
C 2.4224 1.2181 -0.0028
H -1.6576 3.2693 2.6796
H 0.8484 -0.0155 1.8413
C 1.2193 0.9382 2.2189
C -0.8418 2.6027 2.5507
C 1.5221 -1.4459 -2.4997
C -0.4639 -0.7773 -1.3592

Rotational constants (GHz): 0.669, 0.563, 0.330

**NC/C=C/c1cccc(CN)c1, C10H14N2**

26
NC/C=C/c1cccc(CN)c1 C10H14N2
C 0.4812 0.1896 0.5962
C 0.8712 0.9572 1.6868
C -1.3749 1.6550 0.1886
N -1.5407 -3.5646 -2.4630
C -0.6451 0.5189 -0.1669
H -1.8369 -4.1065 -3.2632
H 0.1810 -1.9578 -1.1365
H 3.4778 1.1822 1.0262
H 0.4030 2.6805 2.8848
H 3.1555 2.3491 2.0955
H -0.3205 -2.3475 -3.6065
C -1.0007 2.4287 1.2819
H 2.3400 -0.4431 2.3532
H -2.2481 1.9254 -0.3907
H -1.9062 0.1476 -1.8888
H -2.3329 -3.5003 -1.8376
C 2.1294 0.6219 2.4476
C -1.0922 -0.2825 -1.3127
N 3.3217 1.3538 2.0119
C 0.1151 2.0811 2.0300
H -1.5844 3.2978 1.5514
C -0.6087 -1.4693 -1.6956
H 1.0697 -0.6816 0.3369
H 1.9839 0.8270 3.5084
H -1.9143 -1.6388 -3.3605
C -1.1239 -2.2240 -2.8772

Rotational constants (GHz): 1.652, 0.420, 0.352